Interaction energies of CC[C@@H](Br)CF and acetaldehyde (CC=O), F···C, calculated (gas phase, molecules kept rigid in the shapes that they have in contact, zero with the same shapes far apart, ±0.4 kJ/mol):

{"distance_angstrom": 2.45, "interaction_energy_kj_per_mol": -8}
{"distance_angstrom": 2.65, "interaction_energy_kj_per_mol": -16}
{"distance_angstrom": 2.85, "interaction_energy_kj_per_mol": -18}
{"distance_angstrom": 3.05, "interaction_energy_kj_per_mol": -17}
{"distance_angstrom": 3.25, "interaction_energy_kj_per_mol": -15}
{"distance_angstrom": 3.55, "interaction_energy_kj_per_mol": -12}
{"distance_angstrom": 3.85, "interaction_energy_kj_per_mol": -9}
{"distance_angstrom": 4.35, "interaction_energy_kj_per_mol": -5}
{"distance_angstrom": 4.85, "interaction_energy_kj_per_mol": -3}
{"distance_angstrom": 5.85, "interaction_energy_kj_per_mol": -1}
{"distance_angstrom": 6.85, "interaction_energy_kj_per_mol": -1}
{"distance_angstrom": 8.85, "interaction_energy_kj_per_mol": 0}